Bond strengths of CC=CC(C=O)C(C)=O (computed, isolated molecules, 298.15 K, from a machine-learned potential, ±0.5 kcal/mol)

| bond | radicals formed | bond dissociation enthalpy (kcal/mol) |
| --- | --- | --- |
| C-H | CC=[C]C(C=O)C(C)=O + hydrogen atom ([H]) | 109.3 |
| C-H | C[C]=CC(C=O)C(C)=O + hydrogen atom ([H]) | 108.3 |
| C-C | methyl radical ([CH3]) + [CH]=CC(C=O)C(C)=O | 102.2 |
| C-H | [CH2]C(=O)C(C=O)C=CC + hydrogen atom ([H]) | 96.5 |
| C-C | [CH]=CC + CC(=O)[CH]C=O | 90.0 |
| C-H | CC=CC([C]=O)C(C)=O + hydrogen atom ([H]) | 89.7 |
| C-H | [CH2]C=CC(C=O)C(C)=O + hydrogen atom ([H]) | 87.3 |
| C-C | CC=CC([C]=O)C=O + methyl radical ([CH3]) | 85.4 |
| C-H | CC=C[C](C=O)C(C)=O + hydrogen atom ([H]) | 81.2 |
| C-C | CC=C[CH]C(C)=O + formyl radical ([CH]=O) | 61.3 |
| C-C | CC=C[CH]C=O + acetyl radical (C[C]=O) | 60.5 |